# Calculated reaction energies (isolated molecules, 298.15 K, ±3 kJ/mol)

| reaction | type | ΔH (kJ/mol) | Gibbs energy of reaction (kJ/mol) |
| --- | --- | --- | --- |
| COc1cnns1 + ClCl (chlorine) → ClCOc1cnns1 + Cl (hydrogen chloride) | chlorination of a saturated carbon | -118 | -115 |
| COc1cnns1 + O[N+](=O)[O-] (nitric acid) → COc1snnc1[N+](=O)[O-] + O (water) | nitration of the aromatic ring with nitric acid | -89 | -84 |
| COc1cnoc1 + ClCl (chlorine) → COc1cnoc1Cl + Cl (hydrogen chloride) | chlorination of the aromatic ring | -100 | -100 |
| COc1cnoc1 + O[N+](=O)[O-] (nitric acid) → COc1cnoc1[N+](=O)[O-] + O (water) | nitration of the aromatic ring with nitric acid | -80 | -76 |
| COc1cnoc1Cl + O[N+](=O)[O-] (nitric acid) → COc1c([N+](=O)[O-])noc1Cl + O (water) | nitration of the aromatic ring with nitric acid | -81 | -75 |
| COc1cnoc1Cl + ClCl (chlorine) → ClCOc1cnoc1Cl + Cl (hydrogen chloride) | chlorination of a saturated carbon | -126 | -123 |
| COc1cnsc1F + ClCl (chlorine) → COc1c(Cl)nsc1F + Cl (hydrogen chloride) | chlorination of the aromatic ring | -119 | -117 |
| COc1cnsc1F + ClCl (chlorine) → Fc1sncc1OCCl + Cl (hydrogen chloride) | chlorination of a saturated carbon | -124 | -120 |